## Bond dissociation enthalpy by substituent, computed (gas phase, 298.15 K, from a machine-learned potential, ±0.03 eV)

substituent: molecule, product, bond dissociation enthalpy (eV)
vinyl: C=CCNS(=O)(=O)c1cccc(CO)c1, C=C[CH]NS(=O)(=O)c1cccc(CO)c1 + [H], 3.508
formyl: O=CCNS(=O)(=O)c1cccc(CO)c1, O=C[CH]NS(=O)(=O)c1cccc(CO)c1 + [H], 3.516
ethynyl: C#CCNS(=O)(=O)c1cccc(CO)c1, C#C[CH]NS(=O)(=O)c1cccc(CO)c1 + [H], 3.630
acetyl: CC(=O)CNS(=O)(=O)c1cccc(CO)c1, CC(=O)[CH]NS(=O)(=O)c1cccc(CO)c1 + [H], 3.634
methoxycarbonyl: COC(=O)CNS(=O)(=O)c1cccc(CO)c1, COC(=O)[CH]NS(=O)(=O)c1cccc(CO)c1 + [H], 3.783
carboxy: O=C(O)CNS(=O)(=O)c1cccc(CO)c1, O=C(O)[CH]NS(=O)(=O)c1cccc(CO)c1 + [H], 3.797
cyano: N#CCNS(=O)(=O)c1cccc(CO)c1, N#C[CH]NS(=O)(=O)c1cccc(CO)c1 + [H], 3.842
carbamoyl: NC(=O)CNS(=O)(=O)c1cccc(CO)c1, NC(=O)[CH]NS(=O)(=O)c1cccc(CO)c1 + [H], 3.877
methylsulfonyl: CS(=O)(=O)CNS(=O)(=O)c1cccc(CO)c1, CS(=O)(=O)[CH]NS(=O)(=O)c1cccc(CO)c1 + [H], 3.911
methylthio: CSCNS(=O)(=O)c1cccc(CO)c1, CS[CH]NS(=O)(=O)c1cccc(CO)c1 + [H], 3.928
dimethylamino: CN(C)CNS(=O)(=O)c1cccc(CO)c1, CN(C)[CH]NS(=O)(=O)c1cccc(CO)c1 + [H], 3.938
amino: NCNS(=O)(=O)c1cccc(CO)c1, N[CH]NS(=O)(=O)c1cccc(CO)c1 + [H], 3.939
mercapto: O=S(=O)(NCS)c1cccc(CO)c1, O=S(=O)(N[CH]S)c1cccc(CO)c1 + [H], 3.982
nitro: O=[N+]([O-])CNS(=O)(=O)c1cccc(CO)c1, O=[N+]([O-])[CH]NS(=O)(=O)c1cccc(CO)c1 + [H], 3.994
acetamido: CC(=O)NCNS(=O)(=O)c1cccc(CO)c1, CC(=O)N[CH]NS(=O)(=O)c1cccc(CO)c1 + [H], 4.037
isopropyl: CC(C)CNS(=O)(=O)c1cccc(CO)c1, CC(C)[CH]NS(=O)(=O)c1cccc(CO)c1 + [H], 4.076
cyclopropyl: O=S(=O)(NCC1CC1)c1cccc(CO)c1, O=S(=O)(N[CH]C1CC1)c1cccc(CO)c1 + [H], 4.080
aminomethyl: NCCNS(=O)(=O)c1cccc(CO)c1, NC[CH]NS(=O)(=O)c1cccc(CO)c1 + [H], 4.080
methoxy: COCNS(=O)(=O)c1cccc(CO)c1, CO[CH]NS(=O)(=O)c1cccc(CO)c1 + [H], 4.086
methyl: CCNS(=O)(=O)c1cccc(CO)c1, C[CH]NS(=O)(=O)c1cccc(CO)c1 + [H], 4.094
ethyl: CCCNS(=O)(=O)c1cccc(CO)c1, CC[CH]NS(=O)(=O)c1cccc(CO)c1 + [H], 4.100
tert-butyl: CC(C)(C)CNS(=O)(=O)c1cccc(CO)c1, CC(C)(C)[CH]NS(=O)(=O)c1cccc(CO)c1 + [H], 4.124
hydroxy: O=S(=O)(NCO)c1cccc(CO)c1, O=S(=O)(N[CH]O)c1cccc(CO)c1 + [H], 4.128
hydroxymethyl: O=S(=O)(NCCO)c1cccc(CO)c1, O=S(=O)(N[CH]CO)c1cccc(CO)c1 + [H], 4.137
trifluoromethyl: O=S(=O)(NCC(F)(F)F)c1cccc(CO)c1, O=S(=O)(N[CH]C(F)(F)F)c1cccc(CO)c1 + [H], 4.139
chloro: O=S(=O)(NCCl)c1cccc(CO)c1, O=S(=O)(N[CH]Cl)c1cccc(CO)c1 + [H], 4.150
H: CNS(=O)(=O)c1cccc(CO)c1, [CH2]NS(=O)(=O)c1cccc(CO)c1 + [H], 4.155
bromo: O=S(=O)(NCBr)c1cccc(CO)c1, O=S(=O)(N[CH]Br)c1cccc(CO)c1 + [H], 4.182
acetoxy: CC(=O)OCNS(=O)(=O)c1cccc(CO)c1, CC(=O)O[CH]NS(=O)(=O)c1cccc(CO)c1 + [H], 4.292
fluoro: O=S(=O)(NCF)c1cccc(CO)c1, O=S(=O)(N[CH]F)c1cccc(CO)c1 + [H], 4.337

substituent: molecule | product | bond dissociation enthalpy (eV)
tert-butyl: CC(C)(C)c1cncc([N+](=O)[O-])c1 | CC(C)(C)c1cn[c]c([N+](=O)[O-])c1 + [H] | 4.738
H: 3-nitropyridine, O=[N+]([O-])c1cccnc1 | O=[N+]([O-])c1[c]nccc1 + [H] | 4.741
isopropyl: CC(C)c1cncc([N+](=O)[O-])c1 | CC(C)c1cn[c]c([N+](=O)[O-])c1 + [H] | 4.741
methyl: Cc1cncc([N+](=O)[O-])c1 | Cc1cn[c]c([N+](=O)[O-])c1 + [H] | 4.743
benzyl: O=[N+]([O-])c1cncc(Cc2ccccc2)c1 | O=[N+]([O-])c1[c]ncc(Cc2ccccc2)c1 + [H] | 4.744
ethyl: CCc1cncc([N+](=O)[O-])c1 | CCc1cn[c]c([N+](=O)[O-])c1 + [H] | 4.744
aminomethyl: NCc1cncc([N+](=O)[O-])c1 | NCc1cn[c]c([N+](=O)[O-])c1 + [H] | 4.744
hydroxymethyl: O=[N+]([O-])c1cncc(CO)c1 | O=[N+]([O-])c1[c]ncc(CO)c1 + [H] | 4.748
methoxycarbonyl: COC(=O)c1cncc([N+](=O)[O-])c1 | COC(=O)c1cn[c]c([N+](=O)[O-])c1 + [H] | 4.752
cyclopropyl: O=[N+]([O-])c1cncc(C2CC2)c1 | O=[N+]([O-])c1[c]ncc(C2CC2)c1 + [H] | 4.752
phenyl: O=[N+]([O-])c1cncc(-c2ccccc2)c1 | O=[N+]([O-])c1[c]ncc(-c2ccccc2)c1 + [H] | 4.753
vinyl: C=Cc1cncc([N+](=O)[O-])c1 | C=Cc1cn[c]c([N+](=O)[O-])c1 + [H] | 4.754
carbamoyl: NC(=O)c1cncc([N+](=O)[O-])c1 | NC(=O)c1cn[c]c([N+](=O)[O-])c1 + [H] | 4.754
acetyl: CC(=O)c1cncc([N+](=O)[O-])c1 | CC(=O)c1cn[c]c([N+](=O)[O-])c1 + [H] | 4.755
carboxy: O=C(O)c1cncc([N+](=O)[O-])c1 | O=C(O)c1cn[c]c([N+](=O)[O-])c1 + [H] | 4.756
formyl: O=Cc1cncc([N+](=O)[O-])c1 | O=Cc1cn[c]c([N+](=O)[O-])c1 + [H] | 4.759
ethynyl: C#Cc1cncc([N+](=O)[O-])c1 | C#Cc1cn[c]c([N+](=O)[O-])c1 + [H] | 4.761
methylsulfonyl: CS(=O)(=O)c1cncc([N+](=O)[O-])c1 | CS(=O)(=O)c1cn[c]c([N+](=O)[O-])c1 + [H] | 4.766
trifluoromethyl: O=[N+]([O-])c1cncc(C(F)(F)F)c1 | O=[N+]([O-])c1[c]ncc(C(F)(F)F)c1 + [H] | 4.769
acetoxy: CC(=O)Oc1cncc([N+](=O)[O-])c1 | CC(=O)Oc1cn[c]c([N+](=O)[O-])c1 + [H] | 4.773
bromo: O=[N+]([O-])c1cncc(Br)c1 | O=[N+]([O-])c1[c]ncc(Br)c1 + [H] | 4.777
mercapto: O=[N+]([O-])c1cncc(S)c1 | O=[N+]([O-])c1[c]ncc(S)c1 + [H] | 4.777
cyano: N#Cc1cncc([N+](=O)[O-])c1 | N#Cc1cn[c]c([N+](=O)[O-])c1 + [H] | 4.777
chloro: O=[N+]([O-])c1cncc(Cl)c1 | O=[N+]([O-])c1[c]ncc(Cl)c1 + [H] | 4.780
dimethylamino: CN(C)c1cncc([N+](=O)[O-])c1 | CN(C)c1cn[c]c([N+](=O)[O-])c1 + [H] | 4.781
acetamido: CC(=O)Nc1cncc([N+](=O)[O-])c1 | CC(=O)Nc1cn[c]c([N+](=O)[O-])c1 + [H] | 4.782
methylthio: CSc1cncc([N+](=O)[O-])c1 | CSc1cn[c]c([N+](=O)[O-])c1 + [H] | 4.782
amino: Nc1cncc([N+](=O)[O-])c1 | Nc1cn[c]c([N+](=O)[O-])c1 + [H] | 4.786
nitro: O=[N+]([O-])c1cncc([N+](=O)[O-])c1 | O=[N+]([O-])c1[c]ncc([N+](=O)[O-])c1 + [H] | 4.787
hydroxy: O=[N+]([O-])c1cncc(O)c1 | O=[N+]([O-])c1[c]ncc(O)c1 + [H] | 4.789
fluoro: O=[N+]([O-])c1cncc(F)c1 | O=[N+]([O-])c1[c]ncc(F)c1 + [H] | 4.791
methoxy: COc1cncc([N+](=O)[O-])c1 | COc1cn[c]c([N+](=O)[O-])c1 + [H] | 4.794

substituent: molecule, product, bond dissociation enthalpy (eV)
dimethylamino: CN(C)CNc1ccccc1, CN(C)CNc1c[c]ccc1 + [H], 4.846
aminomethyl: NCCNc1ccccc1, NCCNc1c[c]ccc1 + [H], 4.862
tert-butyl: CC(C)(C)CNc1ccccc1, CC(C)(C)CNc1c[c]ccc1 + [H], 4.864
isopropyl: CC(C)CNc1ccccc1, CC(C)CNc1c[c]ccc1 + [H], 4.865
cyclopropyl: c1ccc(NCC2CC2)cc1, [c]1cccc(NCC2CC2)c1 + [H], 4.865
ethyl: CCCNc1ccccc1, CCCNc1c[c]ccc1 + [H], 4.865
methyl: CCNc1ccccc1, CCNc1c[c]ccc1 + [H], 4.866
H: CNc1ccccc1, CNc1c[c]ccc1 + [H], 4.866
hydroxymethyl: OCCNc1ccccc1, OCCNc1c[c]ccc1 + [H], 4.867
benzyl: c1ccc(CCNc2ccccc2)cc1, [c]1cccc(NCCc2ccccc2)c1 + [H], 4.867
acetyl: CC(=O)CNc1ccccc1, CC(=O)CNc1c[c]ccc1 + [H], 4.867
vinyl: C=CCNc1ccccc1, C=CCNc1c[c]ccc1 + [H], 4.867
acetamido: CC(=O)NCNc1ccccc1, CC(=O)NCNc1c[c]ccc1 + [H], 4.868
methoxy: COCNc1ccccc1, COCNc1c[c]ccc1 + [H], 4.870
methoxycarbonyl: COC(=O)CNc1ccccc1, COC(=O)CNc1c[c]ccc1 + [H], 4.871
amino: NCNc1ccccc1, NCNc1c[c]ccc1 + [H], 4.871
phenyl: c1ccc(CNc2ccccc2)cc1, [c]1cccc(NCc2ccccc2)c1 + [H], 4.872
formyl: O=CCNc1ccccc1, O=CCNc1c[c]ccc1 + [H], 4.872
ethynyl: C#CCNc1ccccc1, C#CCNc1c[c]ccc1 + [H], 4.872
carboxy: O=C(O)CNc1ccccc1, O=C(O)CNc1c[c]ccc1 + [H], 4.873
acetoxy: CC(=O)OCNc1ccccc1, CC(=O)OCNc1c[c]ccc1 + [H], 4.873
methylthio: CSCNc1ccccc1, CSCNc1c[c]ccc1 + [H], 4.875
hydroxy: OCNc1ccccc1, OCNc1c[c]ccc1 + [H], 4.877
mercapto: SCNc1ccccc1, SCNc1c[c]ccc1 + [H], 4.878
fluoro: FCNc1ccccc1, FCNc1c[c]ccc1 + [H], 4.880
trifluoromethyl: FC(F)(F)CNc1ccccc1, FC(F)(F)CNc1c[c]ccc1 + [H], 4.880
carbamoyl: NC(=O)CNc1ccccc1, NC(=O)CNc1c[c]ccc1 + [H], 4.881
methylsulfonyl: CS(=O)(=O)CNc1ccccc1, CS(=O)(=O)CNc1c[c]ccc1 + [H], 4.885
chloro: ClCNc1ccccc1, ClCNc1c[c]ccc1 + [H], 4.885
cyano: N#CCNc1ccccc1, N#CCNc1c[c]ccc1 + [H], 4.886
bromo: BrCNc1ccccc1, BrCNc1c[c]ccc1 + [H], 4.888
nitro: O=[N+]([O-])CNc1ccccc1, O=[N+]([O-])CNc1c[c]ccc1 + [H], 4.891